Computed conformers (gas phase, atoms numbered as in the SMILES, hydrogens last, ±0.4 kJ/mol)

COc1cc(CCl)[nH]n1:

conformer: shape, relative energy (kJ/mol)
- 1: C1-O2-C3-C4 179°; C4-C5-C6-Cl7 -128°, 0.0
- 2: C1-O2-C3-C4 -4°; C4-C5-C6-Cl7 119°, 12.1

COc1cc(CN)n[nH]1:

- 1: C1-O2-C3-C4 0°; C4-C5-C6-N7 178°; C5-C6-N7-H16 -57°, 0.0
- 2: C1-O2-C3-C4 1°; C4-C5-C6-N7 -47°; C5-C6-N7-H16 178°, 0.2
- 3: C1-O2-C3-C4 -2°; C4-C5-C6-N7 37°; C5-C6-N7-H16 175°, 8.8